Enthalpies of isomers, computed (isolated molecules, 298.15 K)

**C6H6O2 (±0.8 kJ/mol)**

isomer	enthalpy above the lowest of these (kJ/mol)
C#CC(=O)/C=C\CO	7.3
C#CC(=O)/C=C/CO	0.0

**C12H23BrN4OS (±1.2 kJ/mol)**

isomer	enthalpy above the lowest of these (kJ/mol)
NN[C@]1(Br)CC[C@H]2C[C@@H]3[C@@H](O)N[C@H](N)C[C@@H]3S[C@H]2C1	38.2
NN[C@]1(Br)CC[C@H]2C[C@H]3[C@@H](C[C@H](N)N[C@H]3O)S[C@@H]2C1	16.4
NN[C@]1(Br)CC[C@H]2C[C@H]3[C@@H](O)N[C@@H](N)C[C@H]3S[C@@H]2C1	5.1
NN[C@]1(Br)CC[C@H]2C[C@H]3[C@@H](O)N[C@H](N)C[C@@H]3S[C@H]2C1	0.0

**C5H8N2O5 (±2 kJ/mol)**

isomer	enthalpy above the lowest of these (kJ/mol)
O=[N+]([O-])[C@H]1CCC[C@H]([N+](=O)[O-])O1	728.0
CC(=O)CN[C@H](C(=O)O)[N+](=O)[O-]	439.8
CC(=O)ONC(=O)NOC(C)=O	383.0
CC(=O)ON[C@H](C(N)=O)C(=O)O	194.9
CC(=O)NNC(C(=O)O)C(=O)O	133.9
COC(=O)NC(=O)NC(=O)OC	58.1
COC(=O)N[C@H](C(N)=O)C(=O)O	45.3
NC(=O)N[C@H](CC(=O)O)C(=O)O	0.0